**Bonds broken and formed (computed, gas phase, 298.15 K, bond dissociation enthalpies in kcal/mol, ±0.5 kcal/mol)**

NC(=O)c1ccc(C(=O)O)o1 + Cl → NC(=O)c1ccc(Cl)o1 + O=CO; broken C-C in NC(=O)c1ccc(C(=O)O)o1 112.6, Cl-H in Cl 103.0; formed C-Cl in NC(=O)c1ccc(Cl)o1 100.9, C-H in O=CO 98.4; ΔH 215.6 - 199.3 = 16.3 kcal/mol

NC(=O)c1ccc(C(N)=O)o1 + ClCl → NC(=O)c1ccc(Cl)o1 + NC(=O)Cl; broken C-C in NC(=O)c1ccc(C(N)=O)o1 108.5, Cl-Cl in ClCl 57.8; formed C-Cl in NC(=O)c1ccc(Cl)o1 100.9, C-Cl in NC(=O)Cl 84.4; ΔH 166.3 - 185.3 = -19.0 kcal/mol

NC(=O)c1ccc(F)o1 + Cl → NC(=O)c1cc(Cl)c(F)o1 + [H][H]; broken C-H in NC(=O)c1ccc(F)o1 122.2, Cl-H in Cl 103.0; formed C-Cl in NC(=O)c1cc(Cl)c(F)o1 100.5, H-H in [H][H] 104.1; ΔH 225.2 - 204.6 = 20.6 kcal/mol

NCc1ccc(Br)o1 + N → NCN + Brc1ccco1; broken C-C in NCc1ccc(Br)o1 105.6, N-H in N 107.2; formed C-N in NCN 81.9, C-H in Brc1ccco1 120.5; ΔH 212.8 - 202.4 = 10.4 kcal/mol